Computed enthalpies of homolysis (isolated molecules, 298.15 K, some bonds left out, machine-learned potential, ±0.5 kcal/mol)

CCOC(=O)CC(N)=O

{"bond": "C-C", "radicals_formed": "[CH3] (methyl radical) + [CH2]OC(=O)CC(N)=O", "enthalpy_of_homolysis_kcal_per_mol": 91.0}
{"bond": "C-O", "radicals_formed": "[CH2]C (ethyl radical) + NC(=O)CC([O])=O", "enthalpy_of_homolysis_kcal_per_mol": 92.1}
{"bond": "C-O", "radicals_formed": "CC[O] + NC(=O)C[C]=O", "enthalpy_of_homolysis_kcal_per_mol": 101.7}
{"bond": "C-C", "radicals_formed": "CCO[C]=O + [CH2]C(N)=O", "enthalpy_of_homolysis_kcal_per_mol": 90.7}
{"bond": "C-C", "radicals_formed": "[CH2]C(=O)OCC + N[C]=O", "enthalpy_of_homolysis_kcal_per_mol": 84.4}
{"bond": "C-N", "radicals_formed": "CCOC(=O)C[C]=O + [NH2] (amino radical)", "enthalpy_of_homolysis_kcal_per_mol": 101.8}
{"bond": "C-H", "radicals_formed": "[CH2]COC(=O)CC(N)=O + [H] (hydrogen atom)", "enthalpy_of_homolysis_kcal_per_mol": 103.1}
{"bond": "C-H", "radicals_formed": "C[CH]OC(=O)CC(N)=O + [H] (hydrogen atom)", "enthalpy_of_homolysis_kcal_per_mol": 98.3}
{"bond": "C-H", "radicals_formed": "CCOC(=O)[CH]C(N)=O + [H] (hydrogen atom)", "enthalpy_of_homolysis_kcal_per_mol": 92.9}
{"bond": "N-H", "radicals_formed": "CCOC(=O)CC([NH])=O + [H] (hydrogen atom)", "enthalpy_of_homolysis_kcal_per_mol": 114.7}

CCOC(=O)CC1CC1

{"bond": "C-C", "radicals_formed": "[CH3] (methyl radical) + [CH2]OC(=O)CC1CC1", "enthalpy_of_homolysis_kcal_per_mol": 90.1}
{"bond": "C-O", "radicals_formed": "[CH2]C (ethyl radical) + [O]C(=O)CC1CC1", "enthalpy_of_homolysis_kcal_per_mol": 89.2}
{"bond": "C-O", "radicals_formed": "CC[O] + O=[C]CC1CC1", "enthalpy_of_homolysis_kcal_per_mol": 100.0}
{"bond": "C-C", "radicals_formed": "CCO[C]=O + [CH2]C1CC1", "enthalpy_of_homolysis_kcal_per_mol": 90.1}
{"bond": "C-C", "radicals_formed": "[CH2]C(=O)OCC + [CH]1CC1", "enthalpy_of_homolysis_kcal_per_mol": 94.6}
{"bond": "C-H", "radicals_formed": "[CH2]COC(=O)CC1CC1 + [H] (hydrogen atom)", "enthalpy_of_homolysis_kcal_per_mol": 102.9}
{"bond": "C-H", "radicals_formed": "C[CH]OC(=O)CC1CC1 + [H] (hydrogen atom)", "enthalpy_of_homolysis_kcal_per_mol": 97.8}
{"bond": "C-H", "radicals_formed": "CCOC(=O)[CH]C1CC1 + [H] (hydrogen atom)", "enthalpy_of_homolysis_kcal_per_mol": 90.2}
{"bond": "C-H", "radicals_formed": "CCOC(=O)C[C]1CC1 + [H] (hydrogen atom)", "enthalpy_of_homolysis_kcal_per_mol": 106.6}
{"bond": "C-H", "radicals_formed": "CCOC(=O)CC1[CH]C1 + [H] (hydrogen atom)", "enthalpy_of_homolysis_kcal_per_mol": 108.9}

CCOC(=O)CC=O

{"bond": "C-C", "radicals_formed": "[CH3] (methyl radical) + [CH2]OC(=O)CC=O", "enthalpy_of_homolysis_kcal_per_mol": 90.8}
{"bond": "C-O", "radicals_formed": "[CH2]C (ethyl radical) + [O]C(=O)CC=O", "enthalpy_of_homolysis_kcal_per_mol": 91.3}
{"bond": "C-O", "radicals_formed": "CC[O] + O=[C]CC=O", "enthalpy_of_homolysis_kcal_per_mol": 100.6}
{"bond": "C-C", "radicals_formed": "CCO[C]=O + [CH2]C=O", "enthalpy_of_homolysis_kcal_per_mol": 84.3}
{"bond": "C-C", "radicals_formed": "[CH2]C(=O)OCC + [CH]=O (formyl radical)", "enthalpy_of_homolysis_kcal_per_mol": 77.9}
{"bond": "C-H", "radicals_formed": "[CH2]COC(=O)CC=O + [H] (hydrogen atom)", "enthalpy_of_homolysis_kcal_per_mol": 103.0}
{"bond": "C-H", "radicals_formed": "C[CH]OC(=O)CC=O + [H] (hydrogen atom)", "enthalpy_of_homolysis_kcal_per_mol": 98.2}
{"bond": "C-H", "radicals_formed": "CCOC(=O)[CH]C=O + [H] (hydrogen atom)", "enthalpy_of_homolysis_kcal_per_mol": 90.6}
{"bond": "C-H", "radicals_formed": "CCOC(=O)C[C]=O + [H] (hydrogen atom)", "enthalpy_of_homolysis_kcal_per_mol": 89.8}

CCOC(=O)CCO

{"bond": "C-C", "radicals_formed": "[CH3] (methyl radical) + [CH2]OC(=O)CCO", "enthalpy_of_homolysis_kcal_per_mol": 90.6}
{"bond": "C-O", "radicals_formed": "[CH2]C (ethyl radical) + [O]C(=O)CCO", "enthalpy_of_homolysis_kcal_per_mol": 91.4}
{"bond": "C-O", "radicals_formed": "CC[O] + O=[C]CCO", "enthalpy_of_homolysis_kcal_per_mol": 101.5}
{"bond": "C-C", "radicals_formed": "CCO[C]=O + [CH2]CO", "enthalpy_of_homolysis_kcal_per_mol": 95.9}
{"bond": "C-C", "radicals_formed": "[CH2]C(=O)OCC + [CH2]O", "enthalpy_of_homolysis_kcal_per_mol": 85.5}
{"bond": "C-O", "radicals_formed": "[CH2]CC(=O)OCC + [OH] (hydroxyl radical)", "enthalpy_of_homolysis_kcal_per_mol": 96.5}
{"bond": "C-H", "radicals_formed": "[CH2]COC(=O)CCO + [H] (hydrogen atom)", "enthalpy_of_homolysis_kcal_per_mol": 103.0}
{"bond": "C-H", "radicals_formed": "C[CH]OC(=O)CCO + [H] (hydrogen atom)", "enthalpy_of_homolysis_kcal_per_mol": 98.1}
{"bond": "C-H", "radicals_formed": "CCOC(=O)[CH]CO + [H] (hydrogen atom)", "enthalpy_of_homolysis_kcal_per_mol": 96.3}
{"bond": "C-H", "radicals_formed": "CCOC(=O)C[CH]O + [H] (hydrogen atom)", "enthalpy_of_homolysis_kcal_per_mol": 98.4}
{"bond": "O-H", "radicals_formed": "CCOC(=O)CC[O] + [H] (hydrogen atom)", "enthalpy_of_homolysis_kcal_per_mol": 107.8}

CCOC(=O)CF

{"bond": "C-C", "radicals_formed": "[CH3] (methyl radical) + [CH2]OC(=O)CF", "enthalpy_of_homolysis_kcal_per_mol": 90.8}
{"bond": "C-O", "radicals_formed": "[CH2]C (ethyl radical) + [O]C(=O)CF", "enthalpy_of_homolysis_kcal_per_mol": 91.5}
{"bond": "C-O", "radicals_formed": "CC[O] + O=[C]CF", "enthalpy_of_homolysis_kcal_per_mol": 99.8}
{"bond": "C-C", "radicals_formed": "CCO[C]=O + [CH2]F", "enthalpy_of_homolysis_kcal_per_mol": 90.6}
{"bond": "C-F", "radicals_formed": "[CH2]C(=O)OCC + [F] (fluorine atom)", "enthalpy_of_homolysis_kcal_per_mol": 104.3}
{"bond": "C-H", "radicals_formed": "[CH2]COC(=O)CF + [H] (hydrogen atom)", "enthalpy_of_homolysis_kcal_per_mol": 102.9}
{"bond": "C-H", "radicals_formed": "C[CH]OC(=O)CF + [H] (hydrogen atom)", "enthalpy_of_homolysis_kcal_per_mol": 98.2}
{"bond": "C-H", "radicals_formed": "CCOC(=O)[CH]F + [H] (hydrogen atom)", "enthalpy_of_homolysis_kcal_per_mol": 93.4}

CCOC(=O)CN

{"bond": "C-C", "radicals_formed": "[CH3] (methyl radical) + [CH2]OC(=O)CN", "enthalpy_of_homolysis_kcal_per_mol": 90.4}
{"bond": "C-O", "radicals_formed": "CC[O] + NC[C]=O", "enthalpy_of_homolysis_kcal_per_mol": 99.7}
{"bond": "C-C", "radicals_formed": "CCO[C]=O + [CH2]N", "enthalpy_of_homolysis_kcal_per_mol": 86.4}
{"bond": "C-N", "radicals_formed": "[CH2]C(=O)OCC + [NH2] (amino radical)", "enthalpy_of_homolysis_kcal_per_mol": 82.5}
{"bond": "C-H", "radicals_formed": "[CH2]COC(=O)CN + [H] (hydrogen atom)", "enthalpy_of_homolysis_kcal_per_mol": 102.9}
{"bond": "C-H", "radicals_formed": "C[CH]OC(=O)CN + [H] (hydrogen atom)", "enthalpy_of_homolysis_kcal_per_mol": 97.9}
{"bond": "C-H", "radicals_formed": "CCOC(=O)[CH]N + [H] (hydrogen atom)", "enthalpy_of_homolysis_kcal_per_mol": 81.0}
{"bond": "N-H", "radicals_formed": "CCOC(=O)C[NH] + [H] (hydrogen atom)", "enthalpy_of_homolysis_kcal_per_mol": 100.5}

CCOC(=O)CN(C)C

{"bond": "C-C", "radicals_formed": "[CH3] (methyl radical) + [CH2]OC(=O)CN(C)C", "enthalpy_of_homolysis_kcal_per_mol": 90.3}
{"bond": "C-O", "radicals_formed": "CC[O] + CN(C)C[C]=O", "enthalpy_of_homolysis_kcal_per_mol": 98.0}
{"bond": "C-C", "radicals_formed": "CCO[C]=O + [CH2]N(C)C", "enthalpy_of_homolysis_kcal_per_mol": 83.4}
{"bond": "C-N", "radicals_formed": "[CH2]C(=O)OCC + C[N]C", "enthalpy_of_homolysis_kcal_per_mol": 74.2}
{"bond": "C-N", "radicals_formed": "CCOC(=O)C[N]C + [CH3] (methyl radical)", "enthalpy_of_homolysis_kcal_per_mol": 80.0}
{"bond": "C-H", "radicals_formed": "[CH2]COC(=O)CN(C)C + [H] (hydrogen atom)", "enthalpy_of_homolysis_kcal_per_mol": 102.9}
{"bond": "C-H", "radicals_formed": "C[CH]OC(=O)CN(C)C + [H] (hydrogen atom)", "enthalpy_of_homolysis_kcal_per_mol": 97.8}
{"bond": "C-H", "radicals_formed": "CCOC(=O)[CH]N(C)C + [H] (hydrogen atom)", "enthalpy_of_homolysis_kcal_per_mol": 81.4}
{"bond": "C-H", "radicals_formed": "[CH2]N(C)CC(=O)OCC + [H] (hydrogen atom)", "enthalpy_of_homolysis_kcal_per_mol": 92.7}

CCOC(=O)CSC

{"bond": "C-C", "radicals_formed": "[CH3] (methyl radical) + [CH2]OC(=O)CSC", "enthalpy_of_homolysis_kcal_per_mol": 90.5}
{"bond": "C-O", "radicals_formed": "[CH2]C (ethyl radical) + CSCC([O])=O", "enthalpy_of_homolysis_kcal_per_mol": 87.0}
{"bond": "C-O", "radicals_formed": "CC[O] + CSC[C]=O", "enthalpy_of_homolysis_kcal_per_mol": 99.7}
{"bond": "C-C", "radicals_formed": "CCO[C]=O + [CH2]SC", "enthalpy_of_homolysis_kcal_per_mol": 84.6}
{"bond": "C-S", "radicals_formed": "[CH2]C(=O)OCC + C[S]", "enthalpy_of_homolysis_kcal_per_mol": 68.4}
{"bond": "C-S", "radicals_formed": "CCOC(=O)C[S] + [CH3] (methyl radical)", "enthalpy_of_homolysis_kcal_per_mol": 75.2}
{"bond": "C-H", "radicals_formed": "[CH2]COC(=O)CSC + [H] (hydrogen atom)", "enthalpy_of_homolysis_kcal_per_mol": 102.9}
{"bond": "C-H", "radicals_formed": "C[CH]OC(=O)CSC + [H] (hydrogen atom)", "enthalpy_of_homolysis_kcal_per_mol": 98.0}
{"bond": "C-H", "radicals_formed": "CCOC(=O)[CH]SC + [H] (hydrogen atom)", "enthalpy_of_homolysis_kcal_per_mol": 86.3}
{"bond": "C-H", "radicals_formed": "[CH2]SCC(=O)OCC + [H] (hydrogen atom)", "enthalpy_of_homolysis_kcal_per_mol": 94.6}